Computed bonds broken and formed (gas phase, 298.15 K, bond dissociation enthalpies in kJ/mol, ±2 kJ/mol):

N#CCC(N)CC#N + methane (C) → acetonitrile (CC#N) + CC(N)CC#N
Broken: C-C in N#CCC(N)CC#N 505, C-H in methane (C) 438
Formed: C-C in acetonitrile (CC#N) 512, C-H in CC(N)CC#N 429
ΔH = 943 - 941 = 2 kJ/mol

COC(=O)c1cnc(CN)nc1 + chloromethane (CCl) → methane (C) + COC(=O)c1cnc(CN)nc1Cl
Broken: H-C in COC(=O)c1cnc(CN)nc1 449, C-Cl in chloromethane (CCl) 350
Formed: H-C in methane (C) 438, C-Cl in COC(=O)c1cnc(CN)nc1Cl 370
ΔH = 799 - 808 = -9 kJ/mol